Torsional profiles, computed (gas phase, the rest relaxed at each angle, atoms numbered as in the SMILES, hydrogens last, from a machine-learned potential, ±0.1 kcal/mol)

CS(=O)(=O)C#CCc1cccs1

C6-C7-C8-C9 angle (degrees): relative energy (kcal/mol)
-150: 0.1
-120: 0.0
-90: 0.2
-60: 0.5
-30: 0.2
0: 0.2
30: 0.2
60: 0.5
90: 0.2
120: 0.0
150: 0.1
180: 0.5

COC(=O)N1CCCO1

C1-O2-C3-O4 angle (degrees): relative energy (kcal/mol)
-150: 6.0
-120: 7.6
-90: 9.0
-60: 6.7
-30: 2.1
0: 0.0
30: 2.1
60: 6.7
90: 9.0
120: 7.6
150: 6.0
180: 6.7

ClCC1C=COC=C1

Cl1-C2-C3-C4 angle (degrees): relative energy (kcal/mol)
-150: 1.4
-120: 3.5
-90: 1.4
-60: 0.0
-30: 3.1
0: 5.8
30: 3.1
60: 0.0
90: 1.4
120: 3.5
150: 1.4
180: 0.0